Addition of bromine to the C=C bond with BrBr by substituent (calculated, isolated molecules, 298.15 K, machine-learned potential, ±3 kJ/mol):

{"substituent": "H", "molecule": "FC(F)(F)C1C=C1", "product": "FC(F)(F)C1C(Br)C1Br", "reaction_enthalpy_kj_per_mol": -183.1}
{"substituent": "difluoromethyl", "molecule": "FC(F)C1=CC1C(F)(F)F", "product": "FC(F)C1(Br)C(Br)C1C(F)(F)F", "reaction_enthalpy_kj_per_mol": -176.1}
{"substituent": "aminomethyl", "molecule": "NCC1=CC1C(F)(F)F", "product": "NCC1(Br)C(Br)C1C(F)(F)F", "reaction_enthalpy_kj_per_mol": -175.0}
{"substituent": "carboxymethyl", "molecule": "O=C(O)CC1=CC1C(F)(F)F", "product": "O=C(O)CC1(Br)C(Br)C1C(F)(F)F", "reaction_enthalpy_kj_per_mol": -171.3}
{"substituent": "2-hydroxyethyl", "molecule": "OCCC1=CC1C(F)(F)F", "product": "OCCC1(Br)C(Br)C1C(F)(F)F", "reaction_enthalpy_kj_per_mol": -164.5}
{"substituent": "amino", "molecule": "NC1=CC1C(F)(F)F", "product": "NC1(Br)C(Br)C1C(F)(F)F", "reaction_enthalpy_kj_per_mol": -162.9}